Heats of reaction (calculated, isolated molecules, 298.15 K, from a machine-learned potential, ±1 kcal/mol):

reaction: heat of reaction (kcal/mol) | ΔG (kcal/mol)
- CC(c1nc(Br)nn1C)C(Cl)C(N)=O + hydrogen chloride, Cl → CC(CC(N)=O)c1nc(Br)nn1C + chlorine, ClCl: 26.6 | 26.1
- CNC(=O)c1ccc2c(c1C(O)CC(C)c1ccccc1)CCSC2 + water, O → CC(CC(O)c1c(C(=O)O)ccc2c1CCSC2)c1ccccc1 + methylamine, CN: 5.2 | 4.9